Computed positions (Å), relaxed molecules. Atoms in no particular order

atom  x (Å)   y (Å)   z (Å)
O1    1.048   -1.122  -0.126
C2    0.441   0.822   1.172
O3    1.608   2.687   0.267
C4    0.083   -0.505  0.617
H5    -0.400  1.175   1.774
H6    -1.400  -3.279  -0.311
H7    0.033   2.770   -1.701
C8    -1.036  -1.270  0.651
H9    1.168   -2.908  -1.164
H10   -1.951  -1.029  1.163
C11   0.719   1.882   0.111
C12   0.520   -2.297  -0.564
H13   0.000   0.989   -1.688
H14   -1.222  1.874   -0.798
C15   -0.750  -2.444  -0.120
H16   1.316   0.768   1.817
C17   -0.175  1.890   -1.100

Bonds of each atom but hydrogen, with their lengths:
O1: C4 1.365, C12 1.361
C2: C4 1.482, H5 1.093, C11 1.525, H16 1.088
O3: C11 1.209
C4: O1 1.365, C2 1.482, C8 1.356
C8: C4 1.356, H10 1.076, C15 1.433
C11: C2 1.525, O3 1.209, C17 1.505
C12: O1 1.361, H9 1.074, C15 1.353
C15: H6 1.075, C8 1.433, C12 1.353
C17: H7 1.086, C11 1.505, H13 1.090, H14 1.090

Double bond: O3=C11
Aromatic bonds: O1:C4, O1:C12, C4:C8, C8:C15, C12:C15

SMILES: CC(=O)Cc1ccco1

Atoms in the order of the SMILES: C17, C11, O3, C2, C4, C8, C15, C12, O1


atom  x (Å)   y (Å)   z (Å)
C1    -0.653  -1.306  2.504
H2    -2.018  -1.050  4.143
H3    -0.793  -2.376  2.446
H4    1.011   -1.545  -3.653
H5    1.537   -0.588  -1.364
C6    0.522   1.929   -0.503
H7    2.103   0.737   0.347
H8    -0.142  2.511   2.682
C9    0.218   -0.680  1.620
H10   -0.746  0.257   -0.797
H11   1.633   0.570   -2.682
H12   -1.687  1.403   4.253
H13   1.794   2.252   1.179
Cl14  1.585   3.024   -1.469
C15   -1.158  0.816   3.515
H16   -1.745  -3.454  -2.518
C17   -0.289  1.440   2.628
C18   1.312   1.403   0.693
H19   -0.679  1.359   -2.167
O20   -0.232  -2.476  -1.146
C21   0.273   -1.044  -3.023
C22   -1.343  -0.561  3.454
H23   -0.276  2.575   -0.143
H24   -0.431  -0.561  -3.702
C25   0.410   0.701   1.672
C26   0.945   -0.041  -2.099
H27   0.734   -1.270  0.874
O28   -1.367  -2.746  -3.054
C29   -0.447  -2.136  -2.282
C30   -0.070  0.860   -1.409

Bonds of each atom but hydrogen, with their lengths:
C1: H3 1.081, C9 1.390, C22 1.391
C6: Cl14 1.806, C18 1.527, H23 1.088, C30 1.521
C9: C1 1.390, C25 1.395, H27 1.082
Cl14: C6 1.806
C15: H12 1.081, C17 1.390, C22 1.391
C17: H8 1.082, C15 1.390, C25 1.396
C18: C6 1.527, H7 1.090, H13 1.091, C25 1.505
O20: C29 1.205
C21: H4 1.092, H24 1.091, C26 1.520, C29 1.503
C22: C1 1.391, H2 1.081, C15 1.391
C25: C9 1.395, C17 1.396, C18 1.505
C26: H5 1.091, H11 1.089, C21 1.520, C30 1.523
O28: H16 0.965, C29 1.347
C29: O20 1.205, C21 1.503, O28 1.347
C30: C6 1.521, H10 1.093, H19 1.093, C26 1.523

Double bond: O20=C29
Aromatic bonds: C1:C9, C1:C22, C9:C25, C15:C17, C15:C22, C17:C25

SMILES: O=C(O)CCC[C@H](Cl)Cc1ccccc1

Atoms in the order of the SMILES: O20, C29, O28, C21, C26, C30, C6, Cl14, C18, C25, C17, C15, C22, C1, C9